**Bond dissociation enthalpy by substituent (calculated, gas phase, 298.15 K, from a machine-learned potential, ±2 kJ/mol)**

| substituent | molecule | product | bond dissociation enthalpy (kJ/mol) |
| --- | --- | --- | --- |
| mercapto | CC(=O)Oc1cccc(C(=O)CS)c1 | CC(=O)Oc1cccc(C(=O)[CH]S)c1 + [H] | 339.3 |
| fluoro | CC(=O)Oc1cccc(C(=O)CF)c1 | CC(=O)Oc1cccc(C(=O)[CH]F)c1 + [H] | 380.7 |
| dimethylamino | CC(=O)Oc1cccc(C(=O)CN(C)C)c1 | CC(=O)Oc1cccc(C(=O)[CH]N(C)C)c1 + [H] | 322.3 |
| bromo | CC(=O)Oc1cccc(C(=O)CBr)c1 | CC(=O)Oc1cccc(C(=O)[CH]Br)c1 + [H] | 384.1 |
| carbamoyl | CC(=O)Oc1cccc(C(=O)CC(N)=O)c1 | CC(=O)Oc1cccc(C(=O)[CH]C(N)=O)c1 + [H] | 383.1 |
| vinyl | C=CCC(=O)c1cccc(OC(C)=O)c1 | C=C[CH]C(=O)c1cccc(OC(C)=O)c1 + [H] | 337.7 |
| H | CC(=O)Oc1cccc(C(C)=O)c1 | [CH2]C(=O)c1cccc(OC(C)=O)c1 + [H] | 404.0 |
| methoxycarbonyl | COC(=O)CC(=O)c1cccc(OC(C)=O)c1 | COC(=O)[CH]C(=O)c1cccc(OC(C)=O)c1 + [H] | 401.3 |

| substituent | molecule | product | bond dissociation enthalpy (kJ/mol) |
| --- | --- | --- | --- |
| amino | CC(=O)COC(=O)NCN | CC(=O)C[O] + NCN[C]=O | 415.5 |
| tert-butyl | CC(=O)COC(=O)NCC(C)(C)C | CC(=O)C[O] + CC(C)(C)CN[C]=O | 415.7 |
| methylthio | CSCNC(=O)OCC(C)=O | CSCN[C]=O + CC(=O)C[O] | 418.5 |
| dimethylamino | CC(=O)COC(=O)NCN(C)C | CC(=O)C[O] + CN(C)CN[C]=O | 413.1 |
| fluoro | CC(=O)COC(=O)NCF | CC(=O)C[O] + O=[C]NCF | 418.3 |
| trifluoromethyl | CC(=O)COC(=O)NCC(F)(F)F | CC(=O)C[O] + O=[C]NCC(F)(F)F | 418.1 |
| vinyl | C=CCNC(=O)OCC(C)=O | C=CCN[C]=O + CC(=O)C[O] | 416.1 |
| nitro | CC(=O)COC(=O)NC[N+](=O)[O-] | CC(=O)C[O] + O=[C]NC[N+](=O)[O-] | 425.2 |

| substituent | molecule | product | bond dissociation enthalpy (kJ/mol) |
| --- | --- | --- | --- |
| benzyl | C=CCC(C)CCc1ccccc1 | [CH2]C(CC=C)CCc1ccccc1 + [H] | 425.5 |
| hydroxy | C=CCC(C)CO | [CH2]C(CO)CC=C + [H] | 425.3 |
| hydroxymethyl | C=CCC(C)CCO | [CH2]C(CC=C)CCO + [H] | 425.4 |
| isopropyl | C=CCC(C)CC(C)C | [CH2]C(CC=C)CC(C)C + [H] | 426.1 |
| methoxy | C=CCC(C)COC | [CH2]C(CC=C)COC + [H] | 425.7 |
| ethyl | C=CCC(C)CCC | [CH2]C(CC=C)CCC + [H] | 425.0 |
| methyl | C=CCC(C)CC | [CH2]C(CC)CC=C + [H] | 424.9 |
| vinyl | C=CCC(C)CC=C | [CH2]C(CC=C)CC=C + [H] | 425.1 |